Computed isomers of C7H14NP (isolated molecules, 298.15 K, ±0.8 kJ/mol):

{"isomer": "CC/C=C/C=N/P(C)C", "delta_h_relative_to_the_lowest_isomer_listed_kj_per_mol": 0}
{"isomer": "CC/C=C/C=N\\P(C)C", "delta_h_relative_to_the_lowest_isomer_listed_kj_per_mol": 8}
{"isomer": "CC/C=C\\C=N\\P(C)C", "delta_h_relative_to_the_lowest_isomer_listed_kj_per_mol": 9}
{"isomer": "CC/C=C\\C=N/P(C)C", "delta_h_relative_to_the_lowest_isomer_listed_kj_per_mol": 17}